Calculated electron affinities of radicals (gas phase, 298.15 K, ±2 kJ/mol)

| radical | anion | electron affinity (kJ/mol) |
| --- | --- | --- |
| CN(C)[CH]C(=O)C=[N+]=[N-] | CN(C)[CH-]C(=O)C=[N+]=[N-] | 136 |
| CO[CH]C(=O)C=[N+]=[N-] | CO[CH-]C(=O)C=[N+]=[N-] | 160 |
| N#C[CH]CC(=O)C=[N+]=[N-] | N#C[CH-]CC(=O)C=[N+]=[N-] | 196 |
| N#CC[CH]C(=O)C=[N+]=[N-] | N#CC[CH-]C(=O)C=[N+]=[N-] | 244 |
| [N-]=[N+]=CC(=O)[CH]C=O | [N-]=[N+]=CC(=O)[CH-]C=O | 298 |